# Tautomers (computed, isolated molecules, 298.15 K, machine-learned potential, ±1.4 kJ/mol)

tautomer A: tautomer B | ΔH (A to B) (kJ/mol) | ΔG (A to B) (kJ/mol)
O=c1[nH]cc[nH]1: Oc1ncc[nH]1 | 36 | 35
S=c1[nH]cc(Cl)[nH]1: Sc1nc(Cl)c[nH]1 | 14 | 10
Sc1ncc(Cl)[nH]1: Sc1nc(Cl)c[nH]1 | -7 | -8